Relaxed molecules, calculated positions (Å). Atoms in the order of the SMILES, hydrogens last

## FC(F)(F)c1ccc([C@@H](Cl)Cc2cccs2)cc1

atom x y z
F1 -1.367 -2.628 2.943
C2 -1.719 -3.056 1.721
F3 -1.144 -4.253 1.554
F4 -3.041 -3.248 1.744
C5 -1.306 -2.084 0.658
C6 0.009 -2.087 0.209
C7 0.410 -1.158 -0.743
C8 -0.493 -0.226 -1.247
C9 0.001 0.834 -2.190
Cl10 -1.128 1.065 -3.566
C11 0.193 2.185 -1.488
C12 1.176 2.078 -0.366
C13 0.918 1.939 0.969
C14 2.093 1.760 1.749
C15 3.227 1.758 0.988
S16 2.868 1.980 -0.672
C17 -1.810 -0.236 -0.792
C18 -2.219 -1.161 0.158
H19 0.713 -2.809 0.597
H20 1.436 -1.151 -1.086
H21 0.941 0.517 -2.636
H22 -0.769 2.512 -1.092
H23 0.512 2.918 -2.228
H24 -0.084 1.951 1.373
H25 2.098 1.643 2.822
H26 4.248 1.657 1.313
H27 -2.521 0.472 -1.194
H28 -3.241 -1.172 0.504

## C=C[C@@H](C#N)S/C=C/c1ccc(N)cc1

atom x y z
C1 0.810 2.773 -2.584
C2 0.916 1.725 -3.396
C3 2.037 0.729 -3.372
C4 3.121 1.115 -2.470
N5 3.940 1.423 -1.714
S6 1.433 -0.948 -2.935
C7 0.977 -0.682 -1.267
C8 -0.225 -1.058 -0.806
C9 -0.659 -1.021 0.589
C10 -2.002 -1.259 0.888
C11 -2.476 -1.213 2.191
C12 -1.609 -0.925 3.245
N13 -2.058 -0.940 4.563
C14 -0.259 -0.696 2.957
C15 0.205 -0.746 1.655
H16 1.568 3.002 -1.848
H17 -0.044 3.431 -2.648
H18 0.144 1.502 -4.121
H19 2.452 0.597 -4.372
H20 1.750 -0.284 -0.620
H21 -0.955 -1.421 -1.521
H22 -2.691 -1.480 0.083
H23 -3.521 -1.405 2.394
H24 -1.504 -0.394 5.201
H25 -3.041 -0.759 4.674
H26 0.429 -0.490 3.767
H27 1.258 -0.579 1.471

## CSNC(=O)NOC(C)=O

atom x y z
C1 -2.207 -2.144 -1.771
S2 -2.577 -0.723 -0.728
N3 -1.603 -1.021 0.608
C4 -0.289 -0.640 0.762
O5 0.328 -0.821 1.781
N6 0.275 -0.112 -0.413
O7 1.498 0.515 -0.147
C8 1.353 1.704 0.523
C9 2.693 2.215 0.939
O10 0.287 2.210 0.720
H11 -2.818 -2.027 -2.666
H12 -1.156 -2.149 -2.045
H13 -2.479 -3.066 -1.266
H14 -1.999 -1.458 1.423
H15 -0.348 0.534 -0.887
H16 3.444 1.983 0.190
H17 2.968 1.714 1.866
H18 2.632 3.284 1.112